Conformers (computed, isolated molecules, atoms numbered as in the SMILES, hydrogens last, ±0.1 kcal/mol)

**Cl[C@H]1N[C@H]1Cl**

conformer,shape,relative energy (kcal/mol)
1,differs in other angles,0.00
2,differs in other angles,0.55

8
Cl[C@H]1N[C@H]1Cl conformer 1, 0.00 kcal/mol
Cl 0.88 -0.36 -1.88
C -0.31 -0.42 -0.61
N 0.08 -0.81 0.73
C -0.27 0.58 0.48
Cl 0.96 1.81 0.50
H -1.25 -0.81 -0.96
H 1.09 -0.92 0.79
H -1.18 0.93 0.95

8
Cl[C@H]1N[C@H]1Cl conformer 2, 0.55 kcal/mol
Cl -0.43 1.23 -1.83
C 0.33 0.55 -0.42
N -0.46 0.51 0.79
C -0.11 -0.74 0.15
Cl -1.42 -1.66 -0.54
H 1.38 0.80 -0.37
H 0.09 0.69 1.62
H 0.63 -1.38 0.60

**N#C[C@H]1C[C@H](S(N)(=O)=O)[C@@H](NC(=O)[C@H]2CCCNCN2)C1**

conformer,shape,relative energy (kcal/mol)
1,C4-C5-S6-N7 172°; C5-S6-N7-H26 -82°; C5-C10-N11-C12 -86°; C10-N11-C12-O13 -2°; N11-C12-C14-C15 -137°; hydrogen bond N7-H···O13 1.96 Å; hydrogen bond N11-H···N20 2.08 Å,0.00
2,C4-C5-S6-N7 170°; C5-S6-N7-H26 71°; C5-C10-N11-C12 -96°; C10-N11-C12-O13 -2°; N11-C12-C14-C15 -132°; hydrogen bond N7-H···O13 1.99 Å; hydrogen bond N11-H···N20 2.07 Å,1.60
3,C4-C5-S6-N7 -178°; C5-S6-N7-H26 -36°; C5-C10-N11-C12 -58°; C10-N11-C12-O13 -4°; N11-C12-C14-C15 -110°; hydrogen bond N7-H···O13 2.09 Å; hydrogen bond N11-H···N20 2.09 Å,1.65
4,C4-C5-S6-N7 177°; C5-S6-N7-H26 117°; C5-C10-N11-C12 -180°; C10-N11-C12-O13 9°; N11-C12-C14-C15 -114°; hydrogen bond N11-H···N20 2.08 Å,4.13

**N#C[C@H]1C[C@@H](NC(=O)[C@@H]2CCCNCN2)[C@@H](S(N)(=O)=O)C1**

conformer,shape,relative energy (kcal/mol)
1,C4-C5-N6-C7 -153°; C5-N6-C7-O8 9°; N6-C7-C9-C10 134°; C5-C16-S17-N18 169°; C16-S17-N18-H39 -118°; hydrogen bond N6-H···N15 2.11 Å,0.00
2,C4-C5-N6-C7 -122°; C5-N6-C7-O8 1°; N6-C7-C9-C10 126°; C5-C16-S17-N18 167°; C16-S17-N18-H39 118°; hydrogen bond N6-H···N15 2.09 Å,0.03
3,C4-C5-N6-C7 -162°; C5-N6-C7-O8 15°; N6-C7-C9-C10 147°; C5-C16-S17-N18 171°; C16-S17-N18-H39 -116°; hydrogen bond N6-H···N15 2.11 Å,0.92
4,C4-C5-N6-C7 -79°; C5-N6-C7-O8 0°; N6-C7-C9-C10 137°; C5-C16-S17-N18 57°; C16-S17-N18-H39 101°; hydrogen bond N6-H···O20 2.12 Å,3.12
5,C4-C5-N6-C7 -71°; C5-N6-C7-O8 -2°; N6-C7-C9-C10 98°; C5-C16-S17-N18 -172°; C16-S17-N18-H39 -120°; hydrogen bond N6-H···O19 2.21 Å,4.30

**CC(C)(F)[C@H]1CCC[C@H]1CN**

conformer,shape,relative energy (kcal/mol)
1,C1-C2-C5-C6 -179°; C8-C9-C10-N11 56°; C9-C10-N11-H28 83°,0.00
2,C1-C2-C5-C6 -174°; C8-C9-C10-N11 -61°; C9-C10-N11-H28 -66°,0.01
3,C1-C2-C5-C6 56°; C8-C9-C10-N11 57°; C9-C10-N11-H28 -53°,1.04
4,C1-C2-C5-C6 -174°; C8-C9-C10-N11 -63°; C9-C10-N11-H28 63°,2.08
5,C1-C2-C5-C6 83°; C8-C9-C10-N11 -60°; C9-C10-N11-H28 -62°,2.23